**Electron affinities of radicals (computed, isolated molecules, 298.15 K, machine-learned potential, ±0.6 kcal/mol)**

radical,anion,electron affinity (kcal/mol)
CCCC([NH])COC(C)=O,CCCC([NH-])COC(C)=O,27.9
CC(=O)NCNC(=O)[C](F)CN,CC(=O)NCNC(=O)[C-](F)CN,43.8
[CH2]C(=O)OCC(N)CCC,[CH2-]C(=O)OCC(N)CCC,43.9
[CH2]C(=O)NCNC(=O)C(F)CN,[CH2-]C(=O)NCNC(=O)C(F)CN,46.2
O=C1[CH]CC1CF,O=C1[CH-]CC1CF,48.7
O=C1CC[C]1CF,O=C1CC[C-]1CF,50.8
C#CC[N]c1cccc(C(F)(F)F)c1,C#CC[N-]c1cccc(C(F)(F)F)c1,52.6
[CH2]S(=O)(=O)c1ccc2ccc(N)nc2c1,[CH2-]S(=O)(=O)c1ccc2ccc(N)nc2c1,55.5
[CH2]S(=O)(=O)OCC(O)CC(C)(C)C,[CH2-]S(=O)(=O)OCC(O)CC(C)(C)C,61.8
CS(=O)(=O)c1ccc2ccc([NH])nc2c1,CS(=O)(=O)c1ccc2ccc([NH-])nc2c1,65.6
CC(C)(C)CC([O])COS(C)(=O)=O,CC(C)(C)CC([O-])COS(C)(=O)=O,69.3
[C]#CCC1CCC1Cc1ccccc1,[C-]#CCC1CCC1Cc1ccccc1,70.3
CC(=O)[N]CNC(=O)C(F)CN,CC(=O)[N-]CNC(=O)C(F)CN,73.3
CP(C)CNc1c(C(=O)O)ccc([O])c1Cl,CP(C)CNc1c(C(=O)O)ccc([O-])c1Cl,76.8
CC(=O)NC[N]C(=O)C(F)CN,CC(=O)NC[N-]C(=O)C(F)CN,79.3
[C]#CCNc1cccc(C(F)(F)F)c1,[C-]#CCNc1cccc(C(F)(F)F)c1,79.8
CP(C)CNc1c(C([O])=O)ccc(O)c1Cl,CP(C)CNc1c(C(=O)[O-])ccc(O)c1Cl,94.7